**Reaction enthalpies from bond strengths, computed (gas phase, 298.15 K, bond dissociation enthalpies in kJ/mol, machine-learned potential, ±3 kJ/mol)**

CC(=O)CNS(=O)(=O)Cc1ccccc1 + Cl → CC(=O)CNS(=O)(=O)Cc1cccc(Cl)c1 + [H][H]; broken C-H in CC(=O)CNS(=O)(=O)Cc1ccccc1 472.6, Cl-H in Cl 431.1; formed C-Cl in CC(=O)CNS(=O)(=O)Cc1cccc(Cl)c1 406.4, H-H in [H][H] 435.4; ΔH 903.7 - 841.8 = 61.9 kJ/mol